Computed reaction enthalpies from bond strengths (gas phase, 298.15 K, bond dissociation enthalpies in kcal/mol, from a machine-learned potential, ±0.5 kcal/mol):

CCC=CC(=O)CC(C)=O + S (hydrogen sulfide) → CS (methanethiol) + CC=CC(=O)CC(C)=O: ΔH 4.2 kcal/mol
  broken: C-C in CCC=CC(=O)CC(C)=O 73.1, S-H in S (hydrogen sulfide) 90.9
  formed: C-S in CS (methanethiol) 74.4, C-H in CC=CC(=O)CC(C)=O 85.4

CC(CBr)C(C)(C)C + [H][H] (hydrogen) → CBr (bromomethane) + CCC(C)(C)C: ΔH -8.7 kcal/mol
  broken: C-C in CC(CBr)C(C)(C)C 86.9, H-H in [H][H] (hydrogen) 104.1
  formed: C-H in CBr (bromomethane) 100.6, C-H in CCC(C)(C)C 99.1